Computed acidities (isolated molecules, 298.15 K, ±2 kJ/mol)

**CC(CN)[Si](C)(C)c1ncc(CO)[nH]1**

ion formed: atom, deprotonation enthalpy (kJ/mol)
CC(CN)[Si](C)(C)c1ncc(CO)[n-]1: N, 1423
CC(CN)[Si](C)(C)c1ncc(C[O-])[nH]1: O, 1518

**O=[N+]([O-])c1ccc2c(C(F)(F)F)c[nH]c2c1**

O=[N+]([O-])c1ccc2c(C(F)(F)F)c[n-]c2c1: N, 1354

**CC(=O)OCCCl**

[CH2-]C(=O)OCCCl: C, 1527

**CC(=O)OCC(=O)CS(C)(=O)=O**

CC(=O)OCC(=O)[CH-]S(C)(=O)=O: C, 1401
CC(=O)O[CH-]C(=O)CS(C)(=O)=O: C, 1431
[CH2-]C(=O)OCC(=O)CS(C)(=O)=O: C, 1476
[CH2-]S(=O)(=O)CC(=O)COC(C)=O: C, 1495